**Bond lengths and angles (computed, isolated molecules, atoms numbered as in the SMILES, hydrogens last)**

COC(CCF)OC

{"bond": "C1-O2", "length_angstrom": 1.417}
{"bond": "O2-C3", "length_angstrom": 1.401}
{"bond": "C3-C4", "length_angstrom": 1.517}
{"bond": "C4-C5", "length_angstrom": 1.508}
{"bond": "C5-F6", "length_angstrom": 1.393}
{"bond": "C3-O7", "length_angstrom": 1.405}
{"bond": "O7-C8", "length_angstrom": 1.417}
{"bond": "C1-H9", "length_angstrom": 1.093}
{"bond": "C1-H10", "length_angstrom": 1.086}
{"bond": "C1-H11", "length_angstrom": 1.090}
{"bond": "C3-H12", "length_angstrom": 1.093}
{"bond": "C4-H13", "length_angstrom": 1.091}
{"bond": "C4-H14", "length_angstrom": 1.090}
{"bond": "C5-H15", "length_angstrom": 1.088}
{"bond": "C5-H16", "length_angstrom": 1.089}
{"bond": "C8-H17", "length_angstrom": 1.090}
{"bond": "C8-H18", "length_angstrom": 1.086}
{"bond": "C8-H19", "length_angstrom": 1.091}

{"angle": "C1-O2-C3", "value_degrees": 112.8}
{"angle": "O2-C3-C4", "value_degrees": 106.8}
{"angle": "O2-C3-O7", "value_degrees": 112.3}
{"angle": "C4-C3-O7", "value_degrees": 113.6}
{"angle": "C3-C4-C5", "value_degrees": 111.8}
{"angle": "C4-C5-F6", "value_degrees": 109.7}
{"angle": "C3-O7-C8", "value_degrees": 114.8}

COC(CCN)(OC)C(F)(F)F

{"bond": "C1-O2", "length_angstrom": 1.426}
{"bond": "O2-C3", "length_angstrom": 1.397}
{"bond": "C3-C4", "length_angstrom": 1.524}
{"bond": "C4-C5", "length_angstrom": 1.522}
{"bond": "C5-N6", "length_angstrom": 1.463}
{"bond": "C3-O7", "length_angstrom": 1.399}
{"bond": "O7-C8", "length_angstrom": 1.420}
{"bond": "C3-C9", "length_angstrom": 1.549}
{"bond": "C9-F10", "length_angstrom": 1.334}
{"bond": "C9-F11", "length_angstrom": 1.336}
{"bond": "C9-F12", "length_angstrom": 1.332}
{"bond": "C1-H13", "length_angstrom": 1.088}
{"bond": "C1-H14", "length_angstrom": 1.089}
{"bond": "C1-H15", "length_angstrom": 1.085}
{"bond": "C4-H16", "length_angstrom": 1.088}
{"bond": "C4-H17", "length_angstrom": 1.091}
{"bond": "C5-H18", "length_angstrom": 1.093}
{"bond": "C5-H19", "length_angstrom": 1.088}
{"bond": "N6-H20", "length_angstrom": 1.012}
{"bond": "N6-H21", "length_angstrom": 1.011}
{"bond": "C8-H22", "length_angstrom": 1.090}
{"bond": "C8-H23", "length_angstrom": 1.090}
{"bond": "C8-H24", "length_angstrom": 1.085}

{"angle": "C1-O2-C3", "value_degrees": 116.8}
{"angle": "O2-C3-C4", "value_degrees": 106.2}
{"angle": "O2-C3-O7", "value_degrees": 112.7}
{"angle": "O2-C3-C9", "value_degrees": 111.3}
{"angle": "C4-C3-O7", "value_degrees": 112.6}
{"angle": "C4-C3-C9", "value_degrees": 111.4}
{"angle": "O7-C3-C9", "value_degrees": 102.7}
{"angle": "C3-C4-C5", "value_degrees": 116.2}
{"angle": "C4-C5-N6", "value_degrees": 108.1}
{"angle": "C3-O7-C8", "value_degrees": 115.2}
{"angle": "C3-C9-F10", "value_degrees": 111.0}
{"angle": "C3-C9-F11", "value_degrees": 110.7}
{"angle": "C3-C9-F12", "value_degrees": 112.5}
{"angle": "F10-C9-F11", "value_degrees": 107.7}

COC(CCN)(OC)c1ccc(C)cc1

{"bond": "C1-O2", "length_angstrom": 1.419}
{"bond": "O2-C3", "length_angstrom": 1.413}
{"bond": "C3-C4", "length_angstrom": 1.530}
{"bond": "C4-C5", "length_angstrom": 1.521}
{"bond": "C5-N6", "length_angstrom": 1.464}
{"bond": "C3-O7", "length_angstrom": 1.411}
{"bond": "O7-C8", "length_angstrom": 1.423}
{"bond": "C3-C9", "length_angstrom": 1.519}
{"bond": "C9:C10", "length_angstrom": 1.391}
{"bond": "C10:C11", "length_angstrom": 1.393}
{"bond": "C11:C12", "length_angstrom": 1.392}
{"bond": "C12-C13", "length_angstrom": 1.503}
{"bond": "C12:C14", "length_angstrom": 1.396}
{"bond": "C14:C15", "length_angstrom": 1.388}
{"bond": "C15:C9", "length_angstrom": 1.395}
{"bond": "C1-H16", "length_angstrom": 1.090}
{"bond": "C1-H17", "length_angstrom": 1.091}
{"bond": "C1-H18", "length_angstrom": 1.086}
{"bond": "C4-H19", "length_angstrom": 1.090}
{"bond": "C4-H20", "length_angstrom": 1.090}
{"bond": "C5-H21", "length_angstrom": 1.090}
{"bond": "C5-H22", "length_angstrom": 1.096}
{"bond": "N6-H23", "length_angstrom": 1.011}
{"bond": "N6-H24", "length_angstrom": 1.012}
{"bond": "C8-H25", "length_angstrom": 1.089}
{"bond": "C8-H26", "length_angstrom": 1.087}
{"bond": "C8-H27", "length_angstrom": 1.090}
{"bond": "C10-H28", "length_angstrom": 1.079}
{"bond": "C11-H29", "length_angstrom": 1.083}
{"bond": "C13-H30", "length_angstrom": 1.089}
{"bond": "C13-H31", "length_angstrom": 1.089}
{"bond": "C13-H32", "length_angstrom": 1.091}
{"bond": "C14-H33", "length_angstrom": 1.083}
{"bond": "C15-H34", "length_angstrom": 1.082}

{"angle": "C1-O2-C3", "value_degrees": 114.5}
{"angle": "O2-C3-C4", "value_degrees": 104.3}
{"angle": "O2-C3-O7", "value_degrees": 110.8}
{"angle": "O2-C3-C9", "value_degrees": 111.0}
{"angle": "C4-C3-O7", "value_degrees": 113.2}
{"angle": "C4-C3-C9", "value_degrees": 111.1}
{"angle": "O7-C3-C9", "value_degrees": 106.5}
{"angle": "C3-C4-C5", "value_degrees": 115.1}
{"angle": "C4-C5-N6", "value_degrees": 111.9}
{"angle": "C3-O7-C8", "value_degrees": 115.1}
{"angle": "C3-C9-C10", "value_degrees": 122.6}
{"angle": "C3-C9-C15", "value_degrees": 118.6}
{"angle": "C10-C9-C15", "value_degrees": 118.7}
{"angle": "C9-C10-C11", "value_degrees": 120.4}

COC(CCN)(OC)c1ccc(Cl)cc1

{"bond": "C1-O2", "length_angstrom": 1.419}
{"bond": "O2-C3", "length_angstrom": 1.408}
{"bond": "C3-C4", "length_angstrom": 1.526}
{"bond": "C4-C5", "length_angstrom": 1.517}
{"bond": "C5-N6", "length_angstrom": 1.463}
{"bond": "C3-O7", "length_angstrom": 1.412}
{"bond": "O7-C8", "length_angstrom": 1.420}
{"bond": "C3-C9", "length_angstrom": 1.520}
{"bond": "C9:C10", "length_angstrom": 1.395}
{"bond": "C10:C11", "length_angstrom": 1.388}
{"bond": "C11:C12", "length_angstrom": 1.390}
{"bond": "C12-Cl13", "length_angstrom": 1.732}
{"bond": "C12:C14", "length_angstrom": 1.386}
{"bond": "C14:C15", "length_angstrom": 1.392}
{"bond": "C15:C9", "length_angstrom": 1.391}
{"bond": "C1-H16", "length_angstrom": 1.090}
{"bond": "C1-H17", "length_angstrom": 1.091}
{"bond": "C1-H18", "length_angstrom": 1.086}
{"bond": "C4-H19", "length_angstrom": 1.089}
{"bond": "C4-H20", "length_angstrom": 1.092}
{"bond": "C5-H21", "length_angstrom": 1.095}
{"bond": "C5-H22", "length_angstrom": 1.091}
{"bond": "N6-H23", "length_angstrom": 1.012}
{"bond": "N6-H24", "length_angstrom": 1.011}
{"bond": "C8-H25", "length_angstrom": 1.090}
{"bond": "C8-H26", "length_angstrom": 1.091}
{"bond": "C8-H27", "length_angstrom": 1.086}
{"bond": "C10-H28", "length_angstrom": 1.082}
{"bond": "C11-H29", "length_angstrom": 1.080}
{"bond": "C14-H30", "length_angstrom": 1.080}
{"bond": "C15-H31", "length_angstrom": 1.079}

{"angle": "C1-O2-C3", "value_degrees": 114.9}
{"angle": "O2-C3-C4", "value_degrees": 112.4}
{"angle": "O2-C3-O7", "value_degrees": 111.2}
{"angle": "O2-C3-C9", "value_degrees": 106.4}
{"angle": "C4-C3-O7", "value_degrees": 104.6}
{"angle": "C4-C3-C9", "value_degrees": 111.3}
{"angle": "O7-C3-C9", "value_degrees": 111.0}
{"angle": "C3-C4-C5", "value_degrees": 113.6}
{"angle": "C4-C5-N6", "value_degrees": 109.2}
{"angle": "C3-O7-C8", "value_degrees": 114.6}
{"angle": "C3-C9-C10", "value_degrees": 118.5}
{"angle": "C3-C9-C15", "value_degrees": 122.3}
{"angle": "C10-C9-C15", "value_degrees": 119.1}
{"angle": "C9-C10-C11", "value_degrees": 120.9}

COC(CCN)(OC)c1ccco1

{"bond": "C1-O2", "length_angstrom": 1.422}
{"bond": "O2-C3", "length_angstrom": 1.408}
{"bond": "C3-C4", "length_angstrom": 1.531}
{"bond": "C4-C5", "length_angstrom": 1.531}
{"bond": "C5-N6", "length_angstrom": 1.456}
{"bond": "C3-O7", "length_angstrom": 1.411}
{"bond": "O7-C8", "length_angstrom": 1.418}
{"bond": "C3-C9", "length_angstrom": 1.503}
{"bond": "C9:C10", "length_angstrom": 1.355}
{"bond": "C10:C11", "length_angstrom": 1.433}
{"bond": "C11:C12", "length_angstrom": 1.354}
{"bond": "C12:O13", "length_angstrom": 1.361}
{"bond": "O13:C9", "length_angstrom": 1.362}
{"bond": "C1-H14", "length_angstrom": 1.086}
{"bond": "C1-H15", "length_angstrom": 1.091}
{"bond": "C1-H16", "length_angstrom": 1.090}
{"bond": "C4-H17", "length_angstrom": 1.093}
{"bond": "C4-H18", "length_angstrom": 1.092}
{"bond": "C5-H19", "length_angstrom": 1.090}
{"bond": "C5-H20", "length_angstrom": 1.091}
{"bond": "N6-H21", "length_angstrom": 1.012}
{"bond": "N6-H22", "length_angstrom": 1.012}
{"bond": "C8-H23", "length_angstrom": 1.086}
{"bond": "C8-H24", "length_angstrom": 1.091}
{"bond": "C8-H25", "length_angstrom": 1.091}
{"bond": "C10-H26", "length_angstrom": 1.074}
{"bond": "C11-H27", "length_angstrom": 1.075}
{"bond": "C12-H28", "length_angstrom": 1.074}

{"angle": "C1-O2-C3", "value_degrees": 114.5}
{"angle": "O2-C3-C4", "value_degrees": 106.3}
{"angle": "O2-C3-O7", "value_degrees": 111.5}
{"angle": "O2-C3-C9", "value_degrees": 111.3}
{"angle": "C4-C3-O7", "value_degrees": 111.7}
{"angle": "C4-C3-C9", "value_degrees": 112.7}
{"angle": "O7-C3-C9", "value_degrees": 103.5}
{"angle": "C3-C4-C5", "value_degrees": 116.6}
{"angle": "C4-C5-N6", "value_degrees": 117.2}
{"angle": "C3-O7-C8", "value_degrees": 114.8}
{"angle": "C3-C9-C10", "value_degrees": 133.1}
{"angle": "C3-C9-O13", "value_degrees": 116.4}
{"angle": "C10-C9-O13", "value_degrees": 110.5}
{"angle": "C9-C10-C11", "value_degrees": 106.1}

COC(CCO)(C[C@H]1CO1)OC

{"bond": "C1-O2", "length_angstrom": 1.418}
{"bond": "O2-C3", "length_angstrom": 1.411}
{"bond": "C3-C4", "length_angstrom": 1.526}
{"bond": "C4-C5", "length_angstrom": 1.521}
{"bond": "C5-O6", "length_angstrom": 1.420}
{"bond": "C3-C7", "length_angstrom": 1.527}
{"bond": "C7-C8", "length_angstrom": 1.500}
{"bond": "C8-C9", "length_angstrom": 1.461}
{"bond": "C9-O10", "length_angstrom": 1.430}
{"bond": "C3-O11", "length_angstrom": 1.422}
{"bond": "O11-C12", "length_angstrom": 1.425}
{"bond": "O10-C8", "length_angstrom": 1.434}
{"bond": "C1-H13", "length_angstrom": 1.090}
{"bond": "C1-H14", "length_angstrom": 1.092}
{"bond": "C1-H15", "length_angstrom": 1.086}
{"bond": "C4-H16", "length_angstrom": 1.090}
{"bond": "C4-H17", "length_angstrom": 1.090}
{"bond": "C5-H18", "length_angstrom": 1.092}
{"bond": "C5-H19", "length_angstrom": 1.088}
{"bond": "O6-H20", "length_angstrom": 0.962}
{"bond": "C7-H21", "length_angstrom": 1.089}
{"bond": "C7-H22", "length_angstrom": 1.091}
{"bond": "C8-H23", "length_angstrom": 1.085}
{"bond": "C9-H24", "length_angstrom": 1.083}
{"bond": "C9-H25", "length_angstrom": 1.082}
{"bond": "C12-H26", "length_angstrom": 1.086}
{"bond": "C12-H27", "length_angstrom": 1.089}
{"bond": "C12-H28", "length_angstrom": 1.089}

{"angle": "C1-O2-C3", "value_degrees": 115.7}
{"angle": "O2-C3-C4", "value_degrees": 104.6}
{"angle": "O2-C3-C7", "value_degrees": 111.8}
{"angle": "O2-C3-O11", "value_degrees": 110.8}
{"angle": "C4-C3-C7", "value_degrees": 113.3}
{"angle": "C4-C3-O11", "value_degrees": 112.7}
{"angle": "C7-C3-O11", "value_degrees": 103.9}
{"angle": "C3-C4-C5", "value_degrees": 114.8}
{"angle": "C4-C5-O6", "value_degrees": 113.6}
{"angle": "C3-C7-C8", "value_degrees": 112.8}
{"angle": "C7-C8-C9", "value_degrees": 121.1}
{"angle": "C7-C8-O10", "value_degrees": 116.4}
{"angle": "C9-C8-O10", "value_degrees": 59.2}
{"angle": "C8-C9-O10", "value_degrees": 59.5}